Conformers of NS(=O)(=O)[C@@H]1[C@@H]2CCC[C@H]2CCC[C@H]1SCn1cncn1 (computed, isolated molecules, atoms numbered as in the SMILES, hydrogens last, ±0.1 kcal/mol)

| conformer | shape | energy above the lowest (kcal/mol) |
| --- | --- | --- |
| 1 | H22-N1-S2-O3 -169°; N1-S2-C5-C6 -165°; C13-C14-S15-C16 -168°; C14-S15-C16-N17 -90°; S15-C16-N17-C18 -66°; hydrogen bond N1-H···N21 2.19 Å | 0.00 |
| 2 | H22-N1-S2-O3 128°; N1-S2-C5-C6 -165°; C13-C14-S15-C16 -76°; C14-S15-C16-N17 -56°; S15-C16-N17-C18 -60° | 1.53 |
| 3 | H22-N1-S2-O3 -12°; N1-S2-C5-C6 -164°; C13-C14-S15-C16 -87°; C14-S15-C16-N17 -72°; S15-C16-N17-C18 97° | 1.60 |
| 4 | H22-N1-S2-O3 -17°; N1-S2-C5-C6 -169°; C13-C14-S15-C16 -179°; C14-S15-C16-N17 52°; S15-C16-N17-C18 48° | 2.91 |
| 5 | H22-N1-S2-O3 -118°; N1-S2-C5-C6 -87°; C13-C14-S15-C16 -105°; C14-S15-C16-N17 67°; S15-C16-N17-C18 87° | 3.23 |